Tautomeric equilibria, calculated (gas phase, 298.15 K, machine-learned potential, ±1.4 kJ/mol)

tautomer A,tautomer B,ΔH (A to B) (kJ/mol),ΔG (A to B) (kJ/mol)
CSC=C(O)CBr,CSCC(=O)CBr,-25,-25
CSCC(O)=CBr,CSCC(=O)CBr,-35,-36